Spider of single atoms of C and F, C23F16, computed

Start (Å):
C (1.52, -0.05, 0.16); C (0.88, 1.24, 0.04); C (-0.39, 1.37, -0.01); C (-1.28, 0.59, 0.04); C (-1.21, -0.56, 0.11); C (-0.40, -1.43, 0.01); C (0.88, -1.06, 0.05); F (2.54, 1.10, 0.59); F (3.63, 1.47, 1.14); F (4.54, 1.94, 0.16); F (5.33, 2.18, -0.91); C (1.01, 2.50, 0.62); C (1.49, 3.64, 1.10); C (1.81, 4.62, 0.03); C (2.10, 5.30, -0.88); F (-1.02, 2.51, 0.69); F (-1.45, 3.68, 1.18); F (-1.90, 4.46, 0.04); F (-2.34, 5.29, -1.07); C (-2.47, 1.00, 0.77); C (-3.78, 1.41, 1.10); C (-4.47, 1.76, 0.02); C (-5.26, 2.28, -0.98); F (-2.56, -1.05, 0.68); F (-3.54, -1.49, 1.18); F (-4.49, -1.81, 0.24); F (-5.23, -2.30, -0.95); C (-1.11, -2.62, 0.68); C (-1.46, -3.65, 1.04); C (-1.82, -4.48, -0.02); C (-2.19, -5.36, -1.01); F (1.19, -2.56, 0.74); F (1.49, -3.61, 1.04); F (1.86, -4.46, 0.03); F (2.25, -5.28, -1.01); C (2.62, -0.98, 0.68); C (3.63, -1.46, 1.16); C (4.41, -1.88, 0.03); C (5.36, -2.17, -0.98)

Relaxed: C23F4 and 6 F2 (fluorine)
Energy released: 6774 kJ/mol, ±2%

Relaxed positions (Å):
C 1.14 0.53 0.07
C 0.68 1.85 0.20
C -0.73 1.93 0.45
C -1.75 0.97 0.47
C -1.71 -0.42 0.23
C -0.64 -1.32 0.04
C 0.62 -0.70 0.02
F 3.44 1.85 2.03
F 4.12 0.84 2.75
F 5.78 1.36 -0.64
F 4.47 1.85 -0.84
C 1.46 2.97 0.14
C 2.23 3.94 0.03
C 3.05 4.96 -0.10
C 3.85 5.95 -0.26
F -1.15 3.15 0.74
F -3.55 2.43 -0.05
F -2.91 0.98 -2.53
F -1.74 0.29 -2.92
C -3.09 1.52 0.77
C -3.85 1.14 1.84
C -5.11 1.61 2.12
C -6.06 2.35 2.55
F -2.90 -0.99 0.21
F -3.29 0.22 2.64
F -5.49 -0.00 -0.89
F -5.14 -0.93 -1.90
C -0.84 -2.68 -0.11
C -0.97 -3.90 -0.26
C -1.09 -5.21 -0.41
C -1.19 -6.49 -0.38
F 1.76 -2.99 2.01
F 1.01 -4.17 2.23
F 2.27 -4.21 -0.82
F 2.10 -3.35 -1.93
C 2.04 -0.57 -0.03
C 3.26 -1.06 -0.03
C 4.44 -1.55 0.01
C 5.65 -2.01 0.09

Heated to 2200 K, 1.5 ps at each temperature: C23F6, 4 F2 and 2 F

* * *

Spiral of single atoms of C, H and S, C10H12S7

Start (Å):
H -0.42 0.93 0.06
C -1.46 0.01 -0.04
H -1.00 -1.25 -0.02
C 0.07 -1.85 0.01
S 1.39 -1.71 0.01
H 2.41 -0.80 0.02
S 2.52 0.57 0.04
H 2.14 1.76 0.10
H 1.31 2.82 0.09
C 0.02 3.16 0.07
H -1.29 3.07 0.00
C -2.51 2.51 -0.04
S -3.30 1.55 -0.02
S -3.89 0.39 -0.00
H -3.79 -1.12 -0.14
C -3.52 -2.27 -0.01
H -2.51 -3.42 0.03
H -1.43 -4.23 -0.01
H -0.22 -4.57 -0.04
S 1.13 -4.52 0.05
S 2.42 -4.12 0.06
S 3.50 -3.26 0.20
H 4.35 -2.28 -0.01
C 4.99 -1.13 -0.18
C 5.16 0.17 -0.03
C 5.15 1.69 0.06
C 4.55 2.79 0.08
H 3.84 3.82 0.11
C 2.86 4.72 -0.02

Relaxed: C5H2, 3 CH2, H2S (hydrogen sulfide), CS2, S3 and 2 other small pieces
Energy released: 75.1 eV, ±2%

Relaxed positions (Å):
H (-0.70, 1.26, -0.38); C (-1.38, 0.74, 0.29); H (-2.09, -0.06, 0.18); C (-0.47, -3.47, 0.30); S (0.47, -2.31, 0.66); H (1.00, 1.05, 1.93); S (2.26, 0.73, 1.63); H (2.36, 1.69, 0.70); H (1.94, 3.44, -0.99); C (0.88, 3.38, -1.12); H (0.04, 4.05, -1.01); C (-2.80, 4.15, -0.73); S (-3.81, 2.98, -0.55); S (-5.06, 1.54, -0.32); H (-4.09, -1.49, -1.47); C (-3.80, -2.02, -0.58); H (-3.17, -2.88, -0.37); H (-2.48, -6.54, 0.62); H (-2.15, -5.89, 0.49); S (1.10, -6.02, 0.66); S (2.74, -5.18, 0.13); S (3.40, -3.80, 1.29); H (5.44, -2.00, 0.03); C (5.43, -0.94, -0.04); C (5.38, 0.26, -0.13); C (5.26, 1.65, -0.21); C (5.77, 2.87, -0.15); H (6.62, 3.51, 0.00); C (4.39, 2.76, -0.42)

* * *

Stick-man of single atoms of Si, Si21

Start (Å):
Si (1.93, 0.02, -0.00); Si (1.06, 1.71, 0.06); Si (-1.01, 1.79, 0.00); Si (-2.05, 0.08, 0.00); Si (-1.04, -1.68, 0.05); Si (1.14, -1.75, 0.12); Si (0.04, -4.03, 0.07); Si (0.01, -5.90, -0.06); Si (0.03, -8.14, 0.01); Si (-4.70, -1.07, -0.03); Si (-2.98, -2.02, -0.01); Si (-1.58, -3.13, -0.03); Si (1.53, -3.12, 0.06); Si (3.13, -2.16, -0.03); Si (4.67, -1.33, -0.04); Si (-3.23, -13.42, 0.09); Si (-2.41, -11.69, -0.02); Si (-1.38, -10.33, -0.08); Si (1.39, -10.28, 0.09); Si (2.29, -11.88, 0.01); Si (3.31, -13.37, 0.08)

Relaxed: Si21
Energy released: 1509 kcal/mol, ±2%

Relaxed positions (Å):
Si (1.77, -1.56, -1.07); Si (1.01, -0.67, 1.16); Si (-0.47, -0.65, -1.22); Si (-1.21, -1.52, 0.85); Si (-0.35, -3.08, -0.94); Si (1.29, -3.04, 0.79); Si (1.26, -5.84, 0.77); Si (-0.59, -6.10, -0.62); Si (-0.83, -5.60, 1.90); Si (-2.92, -2.27, 2.11); Si (-2.12, -3.92, 0.69); Si (-2.02, -4.50, -1.67); Si (3.13, -4.49, 1.24); Si (3.31, -3.42, -0.83); Si (3.64, -1.81, -2.37); Si (-2.98, -9.11, -0.01); Si (-1.08, -8.51, -1.43); Si (-1.52, -7.63, 1.07); Si (0.81, -8.10, 0.36); Si (0.88, -9.94, -1.06); Si (-0.84, -9.94, 0.60)

* * *

Table of single atoms of O, O22

Start (Å):
O (-2.37, -1.62, 0.02); O (-1.33, -1.68, -0.09); O (-0.12, -1.67, -0.10); O (0.99, -1.67, -0.02); O (2.27, -1.69, -0.03); O (2.57, -0.73, 0.00); O (2.38, 0.47, -0.08); O (2.52, 1.64, 0.10); O (1.31, 1.71, -0.05); O (0.08, 1.63, -0.06); O (-1.09, 1.65, 0.07); O (-2.24, 1.69, 0.11); O (-2.48, 0.76, 0.03); O (-2.49, -0.54, 0.06); O (-2.55, -1.75, -1.27); O (-2.52, -1.68, -2.44); O (-2.42, 1.61, -1.21); O (-2.57, 1.65, -2.55); O (2.46, -1.60, -1.28); O (2.51, -1.73, -2.48); O (2.66, 1.60, -1.23); O (2.49, 1.74, -2.37)

Relaxed: 2 O3 and 8 O2
Energy released: 118.1 eV, ±2%

Relaxed positions (Å):
O (-3.90, -2.52, 0.88); O (-2.74, -2.79, 0.45); O (0.32, -2.64, 0.28); O (1.51, -2.52, 0.42); O (4.66, -2.86, 0.87); O (4.56, -1.67, 0.75); O (4.30, 1.34, 0.49); O (3.90, 2.52, 0.71); O (2.72, 2.81, 0.31); O (-0.38, 2.76, 0.18); O (-1.45, 2.22, 0.30); O (-4.61, 2.84, 1.00); O (-4.51, 1.65, 0.86); O (-4.36, -1.36, 0.63); O (-4.42, -2.75, -2.24); O (-4.25, -2.46, -3.40); O (-4.17, 2.68, -2.17); O (-4.12, 2.72, -3.38); O (4.32, -2.61, -2.32); O (4.26, -2.67, -3.52); O (4.40, 2.59, -2.41); O (4.05, 2.52, -3.56)